Deprotonation enthalpies (calculated, gas phase, 298.15 K, machine-learned potential, ±0.02 eV)

CC(CC=O)CS(C)(=O)=O:

{"ion_formed": "CC([CH-]C=O)CS(C)(=O)=O", "atom": "C", "deprotonation_enthalpy_ev": 15.080}
{"ion_formed": "CC([CH-]S(C)(=O)=O)CC=O", "atom": "C", "deprotonation_enthalpy_ev": 15.686}
{"ion_formed": "[CH2-]S(=O)(=O)CC(C)CC=O", "atom": "C", "deprotonation_enthalpy_ev": 15.741}

CC(CC=O)C[N+](=O)[O-]:

{"ion_formed": "CC([CH-][N+](=O)[O-])CC=O", "atom": "C", "deprotonation_enthalpy_ev": 15.135}
{"ion_formed": "CC([CH-]C=O)C[N+](=O)[O-]", "atom": "C", "deprotonation_enthalpy_ev": 15.159}

CC(CC=O)Cc1ccccc1:

{"ion_formed": "CC([CH-]C=O)Cc1ccccc1", "atom": "C", "deprotonation_enthalpy_ev": 15.563}

CC(CC=O)N(C)C:

{"ion_formed": "CC([CH-]C=O)N(C)C", "atom": "C", "deprotonation_enthalpy_ev": 15.563}